Calculated bond dissociation enthalpies (gas phase, 298.15 K, some bonds left out, ±2 kJ/mol):

NC(=O)C1(N)CCCC1

| bond | radicals formed | bond dissociation enthalpy (kJ/mol) |
| --- | --- | --- |
| C-N | amino radical ([NH2]) + NC1([C]=O)CCCC1 | 413.3 |
| C-C | N[C]=O + N[C]1CCCC1 | 339.3 |
| C-N | NC(=O)[C]1CCCC1 + amino radical ([NH2]) | 334.1 |
| N-H | [NH]C(=O)C1(N)CCCC1 + hydrogen atom ([H]) | 472.8 |
| N-H | [NH]C1(C(N)=O)CCCC1 + hydrogen atom ([H]) | 417.3 |
| C-H | NC(=O)C1(N)[CH]CCC1 + hydrogen atom ([H]) | 406.5 |
| C-H | NC(=O)C1(N)C[CH]CC1 + hydrogen atom ([H]) | 401.7 |

NC(=O)C1(N)OC1Cl

| bond | radicals formed | bond dissociation enthalpy (kJ/mol) |
| --- | --- | --- |
| C-N | amino radical ([NH2]) + NC1([C]=O)OC1Cl | 434.8 |
| C-C | N[C]=O + N[C]1OC1Cl | 387.0 |
| C-N | NC(=O)[C]1OC1Cl + amino radical ([NH2]) | 412.1 |
| C-Cl | NC(=O)C1(N)[CH]O1 + chlorine atom ([Cl]) | 368.6 |
| N-H | [NH]C(=O)C1(N)OC1Cl + hydrogen atom ([H]) | 482.3 |
| N-H | [NH]C1(C(N)=O)OC1Cl + hydrogen atom ([H]) | 427.7 |

NC(=O)C1(O)CCC1

| bond | radicals formed | bond dissociation enthalpy (kJ/mol) |
| --- | --- | --- |
| C-N | amino radical ([NH2]) + O=[C]C1(O)CCC1 | 415.2 |
| C-C | N[C]=O + O[C]1CCC1 | 358.9 |
| C-O | NC(=O)[C]1CCC1 + hydroxyl radical ([OH]) | 389.4 |
| N-H | [NH]C(=O)C1(O)CCC1 + hydrogen atom ([H]) | 471.1 |
| O-H | NC(=O)C1([O])CCC1 + hydrogen atom ([H]) | 423.8 |
| C-H | NC(=O)C1(O)[CH]CC1 + hydrogen atom ([H]) | 416.0 |
| C-H | NC(=O)C1(O)C[CH]C1 + hydrogen atom ([H]) | 420.0 |

NC(=O)C1CC1OCF

| bond | radicals formed | bond dissociation enthalpy (kJ/mol) |
| --- | --- | --- |
| C-N | amino radical ([NH2]) + O=[C]C1CC1OCF | 418.1 |
| C-C | N[C]=O + FCOC1[CH]C1 | 415.1 |
| C-O | NC(=O)C1[CH]C1 + [O]CF | 390.4 |
| C-F | [CH2]OC1CC1C(N)=O + fluorine atom ([F]) | 486.7 |
| N-H | [NH]C(=O)C1CC1OCF + hydrogen atom ([H]) | 471.5 |
| C-H | NC(=O)[C]1CC1OCF + hydrogen atom ([H]) | 450.6 |
| C-H | NC(=O)C1[CH]C1OCF + hydrogen atom ([H]) | 465.8 |
| C-H | NC(=O)C1C[C]1OCF + hydrogen atom ([H]) | 445.4 |
| C-H | NC(=O)C1CC1O[CH]F + hydrogen atom ([H]) | 418.7 |